# Geometry, calculated (isolated molecules, Å, at the energy minimum)

## O=C(OCc1cncnc1[N+](=O)[O-])[C@H]1C[C@H]2CCS[C@@H]21, C12H13N3O4S

Rotational constants (GHz): 0.624, 0.171, 0.163

33
O=C(OCc1cncnc1[N+](=O)[O-])[C@H]1C[C@H]2CCS[C@@H]21 C12H13N3O4S
O -0.7212 0.7300 -1.6468
C -0.4419 1.1403 -0.5504
O -1.3757 1.5335 0.3493
C -2.7302 1.3513 -0.0806
C -3.0895 -0.1050 -0.1085
C -3.5749 -0.7289 -1.2543
N -3.8975 -2.0206 -1.3035
C -3.6970 -2.7173 -0.1880
N -3.1934 -2.2537 0.9577
C -2.9169 -0.9688 0.9610
N -2.3564 -0.4595 2.2311
O -2.9540 0.4712 2.7498
O -1.3496 -0.9982 2.6478
C 0.9257 1.2262 0.0421
C 1.3607 0.0177 0.9583
C 2.7801 0.2856 0.4033
C 3.9579 -0.5213 -0.0827
C 4.6563 0.4722 -1.0555
S 3.4174 1.7005 -1.7226
C 2.1168 0.8262 -0.8420
H -2.8681 1.7791 -1.0712
H -3.3265 1.8877 0.6502
H -3.6956 -0.1583 -2.1664
H -3.9551 -3.7662 -0.2092
H 1.0643 2.1661 0.5723
H 1.1886 0.1169 2.0251
H 0.9277 -0.9127 0.5928
H 3.1637 1.1469 0.9588
H 4.6558 -0.8275 0.6950
H 3.6233 -1.4081 -0.6212
H 5.4238 1.0432 -0.5384
H 5.1129 -0.0426 -1.8961
H 1.7685 -0.0060 -1.4568

## O=C(CC1CCC1)NC[N+](=O)[O-], C7H12N2O3

Rotational constants (GHz): 1.693, 0.540, 0.468

24
O=C(CC1CCC1)NC[N+](=O)[O-] C7H12N2O3
O 1.6907 -1.4849 0.5813
C 0.9610 -1.1941 -0.3415
C -0.5337 -1.3672 -0.3186
C -1.1919 -0.0642 0.1160
C -2.6951 -0.0735 0.4679
C -2.3812 0.9346 1.5959
C -0.9094 0.4690 1.5374
N 1.4660 -0.6270 -1.5006
C 2.7748 -0.1129 -1.4839
N 2.8672 1.2393 -0.7748
O 1.8358 1.7860 -0.4305
O 3.9950 1.6744 -0.6324
H -0.8995 -1.6714 -1.3017
H -0.7611 -2.1539 0.3985
H -0.9879 0.7256 -0.6107
H -3.4034 0.2158 -0.3057
H -2.9861 -1.0415 0.8773
H -2.9131 0.8233 2.5370
H -2.4849 1.9605 1.2468
H -0.7258 -0.3574 2.2242
H -0.1219 1.2092 1.6511
H 0.8051 -0.2046 -2.1289
H 3.4398 -0.7597 -0.9236
H 3.1594 0.0747 -2.4805

## COC(=O)COC(=O)/C=C\P(C)C, C8H13O4P

Rotational constants (GHz): 1.549, 0.313, 0.281

26
COC(=O)COC(=O)/C=C\P(C)C C8H13O4P
C -2.5328 3.6854 -1.4113
O -2.4312 3.1365 -0.0906
C -2.2240 1.8152 -0.0582
O -2.1289 1.1112 -1.0246
C -2.1543 1.3450 1.3795
O -1.8297 -0.0292 1.4458
C -0.5429 -0.3059 1.1300
O 0.2751 0.5529 0.9033
C -0.2961 -1.7527 1.1395
C 0.9130 -2.2790 0.8884
P 2.4725 -1.4168 0.5244
C 2.1471 -0.7359 -1.1520
C 3.4438 -2.9020 0.0319
H -1.6200 3.4907 -1.9673
H -2.6809 4.7497 -1.2736
H -3.3743 3.2431 -1.9375
H -3.1334 1.4520 1.8384
H -1.4293 1.9521 1.9171
H -1.1416 -2.3813 1.3807
H 0.9937 -3.3591 0.9729
H 1.4928 0.1270 -1.0763
H 3.1022 -0.4186 -1.5708
H 1.7007 -1.4814 -1.8093
H 3.6092 -3.5368 0.9018
H 4.4179 -2.5790 -0.3335
H 2.9514 -3.4835 -0.7485

## C=C(CO/C=C\C(=O)O)c1ccncc1, C11H11NO3

Rotational constants (GHz): 0.805, 0.433, 0.329

26
C=C(CO/C=C\C(=O)O)c1ccncc1 C11H11NO3
C -0.0319 -0.0259 2.9753
C 0.4138 0.1649 1.7276
C 0.6352 1.5720 1.2433
O 0.0831 1.8084 -0.0516
C -1.2499 1.7256 -0.1225
C -1.9279 1.6582 -1.2769
C -1.2956 1.5943 -2.5965
O -0.1152 1.5852 -2.8430
O -2.2352 1.5324 -3.5726
C 0.7507 -0.9482 0.8125
C 1.5311 -0.7500 -0.3260
C 1.8318 -1.8354 -1.1422
N 1.4139 -3.0808 -0.9154
C 0.6517 -3.2625 0.1684
C 0.2940 -2.2488 1.0422
H -0.1316 -1.0104 3.4073
H -0.2817 0.8166 3.6052
H 0.2199 2.2809 1.9625
H 1.6970 1.7811 1.1274
H -1.7804 1.7294 0.8248
H -3.0043 1.6349 -1.2334
H -1.7450 1.4856 -4.4022
H 1.8862 0.2299 -0.6058
H 2.4346 -1.6883 -2.0287
H 0.3040 -4.2729 0.3401
H -0.3485 -2.4760 1.8803

## O=C(Cc1ccc(F)cc1)O/N=C/S, C9H8FNO2S

Rotational constants (GHz): 1.123, 0.238, 0.218

22
O=C(Cc1ccc(F)cc1)O/N=C/S C9H8FNO2S
O 0.7100 -1.2160 -2.2195
C 1.0369 -0.9880 -1.0945
C 0.4744 -1.6489 0.1407
C -0.7326 -0.8848 0.6304
C -1.8996 -0.8557 -0.1339
C -3.0133 -0.1469 0.2960
C -2.9405 0.5309 1.5002
F -4.0156 1.2149 1.9242
C -1.8011 0.5281 2.2812
C -0.6942 -0.1855 1.8330
O 1.9541 -0.0483 -0.7130
N 2.4699 0.6794 -1.8193
C 3.2835 1.5521 -1.3706
S 4.1191 2.6333 -2.4449
H 1.2336 -1.6893 0.9181
H 0.1968 -2.6620 -0.1427
H -1.9311 -1.3836 -1.0775
H -3.9236 -0.1142 -0.2834
H -1.7871 1.0723 3.2134
H 0.2082 -0.1960 2.4292
H 3.4985 1.6700 -0.3134
H 3.5537 2.1382 -3.5539